Electron affinities of radicals, calculated (isolated molecules, 298.15 K, ±0.02 eV):

radical,anion,electron affinity (eV)
[CH2]S(=O)CC(Br)C1CC1,[CH2-]S(=O)CC(Br)C1CC1,2.135